## Calculated conformers (gas phase, atoms numbered as in the SMILES, hydrogens last, from a machine-learned potential, ±0.1 kcal/mol)

### NCc1nc[nH]n1

conformer	shape	ΔE (kcal/mol)
1	H8-N1-C2-C3 54°; N1-C2-C3-N4 -58°	0.00
2	H8-N1-C2-C3 57°; N1-C2-C3-N4 -180°	0.35
3	H8-N1-C2-C3 171°; N1-C2-C3-N4 -52°	0.92
4	H8-N1-C2-C3 165°; N1-C2-C3-N4 158°	1.56

### C[C@@H](C1NCCCN1)[C@@]12CCC[C@@H]1C[C@@H](NCc1cncnc1)N2

conformer	shape	ΔE (kcal/mol)
1	C1-C2-C3-N4 -176°; C1-C2-C9-C10 -63°; C14-C15-N16-C17 60°; C15-N16-C17-C18 87°; N16-C17-C18-C19 -139°; C2 on C3 equatorial; hydrogen bond N24-H···N4 2.25 Å	0.00
2	C1-C2-C3-N4 -59°; C1-C2-C9-C10 -69°; C14-C15-N16-C17 49°; C15-N16-C17-C18 161°; N16-C17-C18-C19 131°; C2 on C3 equatorial; hydrogen bond N24-H···N8 2.21 Å	1.26
3	C1-C2-C3-N4 -32°; C1-C2-C9-C10 56°; C14-C15-N16-C17 176°; C15-N16-C17-C18 179°; N16-C17-C18-C19 118°; C2 on C3 equatorial	1.34
4	C1-C2-C3-N4 74°; C1-C2-C9-C10 -44°; C14-C15-N16-C17 -64°; C15-N16-C17-C18 -177°; N16-C17-C18-C19 54°; C2 on C3 equatorial	1.61
5	C1-C2-C3-N4 -150°; C1-C2-C9-C10 -45°; C14-C15-N16-C17 -66°; C15-N16-C17-C18 -174°; N16-C17-C18-C19 -134°; C2 on C3 equatorial; hydrogen bond N4-H···N24 2.21 Å	2.31

### C[C@@H](C1NCCCN1)[C@@]12CCC[C@@H]1C[C@H](NCc1cncnc1)N2

conformer	shape	ΔE (kcal/mol)
1	C1-C2-C3-N4 -82°; C1-C2-C9-C10 52°; C14-C15-N16-C17 163°; C15-N16-C17-C18 56°; N16-C17-C18-C19 -113°; C2 on C3 equatorial; hydrogen bond N24-H···N8 2.15 Å	0.00
2	C1-C2-C3-N4 56°; C1-C2-C9-C10 53°; C14-C15-N16-C17 -179°; C15-N16-C17-C18 -70°; N16-C17-C18-C19 -48°; C2 on C3 equatorial	4.33
3	C1-C2-C3-N4 -90°; C1-C2-C9-C10 54°; C14-C15-N16-C17 164°; C15-N16-C17-C18 56°; N16-C17-C18-C19 65°; C2 on C3 axial	4.57
4	C1-C2-C3-N4 46°; C1-C2-C9-C10 -68°; C14-C15-N16-C17 -175°; C15-N16-C17-C18 -66°; N16-C17-C18-C19 -63°; C2 on C3 equatorial; hydrogen bond N24-H···N8 2.16 Å	4.67
5	C1-C2-C3-N4 58°; C1-C2-C9-C10 169°; C14-C15-N16-C17 -179°; C15-N16-C17-C18 -67°; N16-C17-C18-C19 127°; C2 on C3 equatorial	6.31

### C[C@@H](C1NCCCN1)[C@]12CCC[C@@H]1C[C@@H](NCc1cncnc1)N2

conformer	shape	ΔE (kcal/mol)
1	C1-C2-C3-N4 49°; C1-C2-C9-C10 156°; C14-C15-N16-C17 57°; C15-N16-C17-C18 171°; N16-C17-C18-C19 -51°; C2 on C3 equatorial; hydrogen bond N24-H···N4 2.17 Å	0.00
2	C1-C2-C3-N4 -80°; C1-C2-C9-C10 158°; C14-C15-N16-C17 178°; C15-N16-C17-C18 177°; N16-C17-C18-C19 -51°; hydrogen bond N24-H···N8 2.14 Å	3.47
3	C1-C2-C3-N4 62°; C1-C2-C9-C10 -57°; C14-C15-N16-C17 -89°; C15-N16-C17-C18 -63°; N16-C17-C18-C19 105°; C2 on C3 equatorial	4.75
4	C1-C2-C3-N4 -30°; C1-C2-C9-C10 -63°; C14-C15-N16-C17 -72°; C15-N16-C17-C18 -58°; N16-C17-C18-C19 96°; C2 on C3 equatorial	5.62
5	C1-C2-C3-N4 -49°; C1-C2-C9-C10 145°; C14-C15-N16-C17 -85°; C15-N16-C17-C18 -180°; N16-C17-C18-C19 -48°; C2 on C3 axial	6.71